## Geometry, calculated (gas phase, Å, at the energy minimum)

25
C8H9BN2O5
H 1.4453 -2.8449 -0.2541
C -0.1377 0.0860 0.4682
H -0.3322 2.9741 -2.0676
H -1.9667 -0.1571 -1.4340
C -0.8142 1.2010 -0.2359
C 0.5826 -1.0332 2.4850
O 0.2179 2.7059 1.0787
H 0.6646 -1.0922 3.5586
N 1.7793 -3.1766 2.3567
O -0.3420 2.5042 -2.9099
O -1.0962 0.4922 -3.8653
B -1.0009 1.3230 -2.7938
C 1.0241 -2.0334 0.3174
H -0.6794 0.8670 -4.6451
N -0.6656 2.4507 0.0205
O 2.2638 -4.0401 1.6406
C -1.6823 0.8919 -1.4266
H 0.2180 3.6650 1.1128
C -0.0343 0.0409 1.8611
H -0.4389 0.8443 2.4550
C 0.3822 -0.9656 -0.2925
H 0.2934 -0.9496 -1.3701
C 1.1098 -2.0460 1.6997
O 1.8112 -3.1828 3.5782
H -2.6018 1.4754 -1.3377

Structure: O=[N+]([O-])c1ccc(/C(CB(O)O)=N\O)cc1

44
C17H21N5O
H -3.8104 -4.2052 -3.2090
C 1.8319 0.5831 -0.3241
H -3.8741 -2.0735 -2.1250
H -2.2725 -2.3489 0.2282
C -0.9680 1.7294 2.6222
C 1.2846 -0.3494 0.5443
H -1.7909 -1.2805 -2.4472
H 4.1323 3.3214 1.8920
H 2.5162 2.9029 -1.1734
C 2.2891 3.5777 0.7365
H 3.1132 4.6768 2.4410
H 1.7577 -0.5420 1.4980
C -0.2519 2.7898 0.7294
C -3.2772 -4.1682 -2.2615
C -1.3052 -3.7214 -1.1726
N 1.2691 0.8513 -1.5108
C 3.0867 1.3642 -0.0097
C 3.1125 3.6656 2.0363
C -0.4892 -0.7294 -1.0241
N 2.9866 2.7967 -0.2815
H -0.2477 -3.4691 -1.2268
N -1.6948 -1.2765 -1.4426
H 3.9026 0.9738 -0.6206
C -3.5453 -2.8796 -1.4719
H -1.7816 1.2217 3.1252
H -4.3121 -3.0210 -0.7143
H -0.3139 -1.7377 0.8791
O 2.4821 2.8079 3.0216
C 0.9972 3.0058 1.2855
C -2.1835 -2.5063 -0.8451
C 1.2311 2.5564 2.5752
H 3.3673 1.2133 1.0340
H -3.5738 -5.0404 -1.6641
C 0.1532 0.2155 -1.8390
H -0.4764 3.1102 -0.2810
C 0.2464 1.8898 3.2836
H -1.4571 -4.9965 -2.7937
H -1.4486 -4.4978 -0.4061
H -0.2807 0.4637 -2.8026
C 0.1166 -1.0183 0.1980
N -1.2367 2.1640 1.3851
H 2.1462 4.5735 0.3196
N -1.8327 -4.1145 -2.4747
H 0.4019 1.5217 4.2865

Structure: c1cc2c(cn1)[C@H](NCc1ccc(N[C@H]3CCNC3)cn1)CO2

44
C17H21N5O
H 3.1801 2.0059 -2.8321
H -2.8460 -1.1475 4.6783
C -0.2555 2.0412 1.0308
H 2.8859 0.9012 -4.8615
C -0.9035 -2.0361 2.2072
H -1.5509 -2.8017 1.7707
N 1.3049 2.8292 -2.6937
C 1.3233 -0.5395 -2.9688
C 1.8861 0.4126 -2.1341
C 2.1516 1.6662 -2.9455
N 1.6267 -1.0573 -0.2675
C -1.1441 -2.5314 4.4401
C 1.0782 -1.9484 -1.1036
N -0.1920 -2.6348 3.3356
O 1.2232 -0.1453 -4.2566
C -1.6448 0.3313 0.1227
H -0.5340 0.7273 3.1806
H -0.4340 1.8895 -3.3823
H 1.3435 1.7854 -4.9785
C -0.5306 1.9666 -1.2420
H -1.7936 0.4181 -2.0166
N 0.0083 2.5519 -0.1638
H 1.5977 3.2794 -1.8340
C 1.9380 1.1118 -4.3684
C 2.0223 0.1103 -0.7906
H 0.4488 -2.5159 -3.0954
H -2.2695 -0.5458 0.2100
C -1.0602 0.9127 1.2473
H -1.2611 -0.4028 4.8152
C -0.1251 2.5547 -2.5739
H 0.6283 -2.0764 3.5421
H 0.2003 2.5384 1.8814
N -1.2594 0.4514 2.5384
C -1.7809 -0.8846 2.7720
H -0.6465 -2.6582 5.3989
C -1.8316 -1.1685 4.2852
H 2.4435 0.8287 -0.0979
C 0.8944 -1.7576 -2.4693
C -1.3767 0.8731 -1.1279
H -0.2048 -1.6938 1.4458
H -2.7824 -0.9233 2.3407
H -1.8738 -3.3369 4.3312
H -0.6498 3.5006 -2.7189
H 0.7654 -2.8820 -0.6515

Structure: c1cc2c(cn1)[C@H](NCc1ccc(N[C@@H]3CCNC3)cn1)CO2